**Enthalpies of isomers (computed, isolated molecules, 298.15 K)**

**C2H8O2Si (±0.2 kcal/mol)**

| isomer | ΔH relative to the lowest isomer listed (kcal/mol) |
| --- | --- |
| OC(O)C[SiH3] | 16.1 |
| CC(O)(O)[SiH3] | 20.8 |
| COCO[SiH3] | 9.7 |
| CO[SiH2]CO | 5.0 |
| COC[SiH2]O | 0.0 |
| C[C@@H]([SiH3])OO | 84.0 |

**C12H22OS (±0.2 kcal/mol)**

| isomer | ΔH relative to the lowest isomer listed (kcal/mol) |
| --- | --- |
| CCO[C@@]1(C)CC[C@@H]2CSCC[C@@H]2C1 | 5.7 |
| CCO[C@@]1(C)CC[C@@H]2CSCC[C@H]2C1 | 1.6 |
| CCO[C@@]1(C)CC[C@H]2CSCC[C@H]2C1 | 3.4 |
| CCO[C@@]1(C)CC[C@H]2CSCC[C@@H]2C1 | 0.0 |

**C13H14O2 (±0.2 kcal/mol)**

| isomer | ΔH relative to the lowest isomer listed (kcal/mol) |
| --- | --- |
| CC(=O)C[C@H]1C=C[C@@H](c2ccco2)C=C1 | 0.0 |
| CC(=O)C[C@H]1C=C[C@H](c2ccco2)C=C1 | 0.2 |

**C8H15NO2S3 (±0.6 kcal/mol)**

| isomer | ΔH relative to the lowest isomer listed (kcal/mol) |
| --- | --- |
| CC1(C)CS[C@@H]2SCC[C@@]21S(N)(=O)=O | 2.8 |
| NS(=O)(=O)[C@@H]1SCS[C@H]2CCCC[C@H]21 | 0.0 |

**C5H9N3O2 (±0.2 kcal/mol)**

| isomer | ΔH relative to the lowest isomer listed (kcal/mol) |
| --- | --- |
| CC(=O)N[C@@H]1N[C@@H]1C(N)=O | 1.0 |
| CC(=O)N[C@@H]1N[C@H]1C(N)=O | 0.0 |

**C14H14N2O (±0.7 kcal/mol)**

| isomer | ΔH relative to the lowest isomer listed (kcal/mol) |
| --- | --- |
| NC(=O)CNc1cccc(-c2ccccc2)c1 | 0.5 |
| Nc1cccc(NC(=O)Cc2ccccc2)c1 | 0.0 |